**Isomers, computed (gas phase, 298.15 K)**

**C13H17NO (±0.7 kcal/mol)**

isomer,enthalpy above the lowest of these (kcal/mol)
CC(=O)N[C@H]1CC[C@@H](c2ccccc2)C1,0.0
O=CN(Cc1ccccc1)CC1CCC1,29.2

**C13H21NO (±0.7 kcal/mol)**

isomer,enthalpy above the lowest of these (kcal/mol)
CN(C)COc1cccc(C(C)(C)C)c1,20.4
O=C[C@H]1CC[C@H]2N[C@H]3CCC[C@H]3C[C@@H]2C1,4.2
CC(C)(C)[C@](N)(O)CCc1ccccc1,0.0
COc1ccc([C@H](N)CC(C)(C)C)cc1,13.9
COc1ccc(C[C@H](N)C(C)(C)C)cc1,12.4
C=C[C@H](C[C@@H](C=C)C1CCC1)NC(C)=O,41.7
C=C[C@]1(NC(C)=O)CCC[C@@H]2CCC[C@H]21,3.6
CN(C)c1cccc(OCC(C)(C)C)c1,19.5
NCCC[C@H](CCO)Cc1ccccc1,11.8
C=C[C@]12CCNC[C@H]1CC[C@H](C=O)CC2,30.9
N#C[C@H]1CCC[C@H]([C@H](O)C2CCCC2)C1,5.0
C=C[C@H]1CN[C@@H](CC(=O)C2CCC2)[C@@H]1C,43.4

**C16H20N2O5 (±1 kcal/mol)**

isomer,enthalpy above the lowest of these (kcal/mol)
CC(C)(C)c1cc(C(=O)[C@H]2CC[C@@H](C(=O)O)C2)nc([N+](=O)[O-])c1,38.9
C=C[C@H]1Oc2c(C(=O)OC)ccnc2[C@]1(CN)[C@H](C)CC(=O)O,0.0

**C6H9N3O4S2 (±0.7 kcal/mol)**

isomer,enthalpy above the lowest of these (kcal/mol)
Nc1ccnc(S(=O)(=O)CS(N)(=O)=O)c1,0.0
C=CCS(=O)(=O)c1cnc(S(N)(=O)=O)[nH]1,21.8
C=CN(C[C@H](O)S)S(=O)(=O)c1cnno1,68.3

**C9H13ClO (±0.2 kcal/mol)**

isomer,enthalpy above the lowest of these (kcal/mol)
C=C/C=C(/CCl)C(=O)C(C)C,2.0
C=C/C=C(\CCl)C(=O)C(C)C,0.0

**C11H18NOP (±0.2 kcal/mol)**

isomer,enthalpy above the lowest of these (kcal/mol)
C[C@H](CP(C)C)[C@H]1[C@H](C#N)C[C@H]1C=O,1.1
C[C@H](CP(C)C)[C@H]1[C@@H](C=O)C[C@H]1C#N,3.2
C[C@H](CP(C)C)[C@@H]1[C@H](C#N)C[C@H]1C=O,0.0
C[C@H](CP(C)C)[C@H]1[C@@H](C#N)C[C@H]1C=O,2.5